# Enthalpies of isomers (calculated, gas phase, 298.15 K)

## C8H15NOS (±0.2 kcal/mol)

isomer: ΔH relative to the lowest isomer listed (kcal/mol)
C1CC[C@@H]2CSCN[C@H]2OC1: 0.0
C1CC[C@@H]2CSCN[C@@H]2OC1: 1.0

## C7H8O2 (±0.4 kcal/mol)

COc1ccccc1O: 0.0
C=Cc1ccc(OC)o1: 26.8
CC#CC(=C=O)COC: 61.9
C#CCC(=O)C[C@@H]1CO1: 63.3

## C15H27N3O3S (±0.3 kcal/mol)

CS(=O)(=O)C1(/C=N/[C@@H]2CC[C@H]3[C@@H]2NCN3CCO)CCCC1: 0.0
CS(=O)(=O)C1(/C=N/[C@@H]2CC[C@@H]3[C@H]2NCN3CCO)CCCC1: 3.9
CS(=O)(=O)C1(/C=N/[C@@H]2CC[C@@H]3[C@@H]2NCN3CCO)CCCC1: 13.5
CS(=O)(=O)C1(/C=N/[C@@H]2CC[C@H]3[C@H]2NCN3CCO)CCCC1: 13.8

## C11H12N2O3 (±0.7 kcal/mol)

CC(=O)[C@@H]1CC[C@@H](C(=O)O)c2ncncc21: 0.0
NC[C@@H]1C(=O)NC(=O)[C@H]1Oc1ccccc1: 6.1
C=C[C@@H](OC(=O)Cc1ccncc1)C(N)=O: 16.6
O=C1C[C@@H]([N+](=O)[O-])CN1Cc1ccccc1: 67.2
O=[N+]([O-])c1ccc(/C(CC2CC2)=N/O)cc1: 131.4

## C13H14O2S (±0.7 kcal/mol)

COCc1ccc(-c2ccc(OC)cc2)s1: 0.0
C#CCCSC(=O)Cc1ccc(OC)cc1: 21.7

## C5H7ClO2 (±0.18 kcal/mol)

CO/C=C/[C@@H](Cl)C=O: 0.0
CO/C=C\[C@@H](Cl)C=O: 1.6

## C10H14N2O2 (±0.6 kcal/mol)

N[C@@H](Cc1ccccc1)C(=O)NCO: 0.0
C[C@@H](CN)OC(=O)Cc1ccncc1: 8.4
NCCC(=O)NCOc1ccccc1: 9.9
CC(=O)Nc1cccc(OCCN)c1: 10.4

## C5H7NO4 (±0.2 kcal/mol)

COC(=O)CC(=O)/N=C\O: 0.0
COC(=O)CC(=O)/N=C/O: 2.7